Calculated positions (Å) and forces (eV/Å, ±0.009), distorted molecules. Atoms in the order of the SMILES, hydrogens last

# FC(F)(F)O/C=N/CC1CCC1

Energy above the relaxed shape: 7.608 eV

atom,x (Å),y (Å),z (Å),Fx (eV/Å),Fy (eV/Å),Fz (eV/Å)
F1,-0.847,-1.607,3.733,-1.168,0.118,-0.755
C2,-1.831,-0.691,3.186,8.298,1.157,10.644
F3,-2.590,-0.454,4.189,-3.127,-0.484,2.282
F4,-2.331,-1.146,2.279,-6.554,-5.954,-10.800
O5,-1.231,0.420,3.058,5.346,8.012,-2.668
C6,-0.119,0.699,2.109,-7.380,-18.885,-0.999
N7,0.063,-0.478,1.334,1.197,4.908,1.872
C8,1.170,-0.411,0.260,1.249,4.937,3.943
C9,0.563,-0.484,-1.055,-2.212,3.427,2.115
C10,1.293,-0.075,-2.167,3.283,-2.251,-7.920
C11,0.084,0.466,-3.109,-0.222,-5.076,8.007
C12,-0.534,0.629,-1.445,4.431,2.466,-1.304
H13,0.320,1.462,1.932,4.836,10.239,-1.004
H14,2.054,-1.093,0.595,-1.701,1.149,-0.954
H15,1.549,0.889,0.250,-0.248,-3.620,0.365
H16,0.169,-1.398,-1.087,-1.972,-3.687,-0.996
H17,1.862,-0.932,-2.756,-0.888,1.172,1.188
H18,2.093,0.622,-2.111,0.199,1.088,0.817
H19,0.251,1.328,-3.514,0.584,4.651,-2.972
H20,-0.456,-0.364,-3.544,0.044,0.418,-0.527
H21,-0.198,1.794,-1.038,-1.133,-3.489,-1.006
H22,-1.515,0.379,-1.369,-2.863,-0.296,0.674

# CC(=O)OCC(=O)/N=C\CC#N

Energy above the relaxed shape: 5.636 eV

atom,x (Å),y (Å),z (Å),Fx (eV/Å),Fy (eV/Å),Fz (eV/Å)
C1,0.924,-3.191,0.568,1.503,-7.355,1.970
C2,0.912,-1.881,0.189,-2.682,7.694,8.885
O3,0.578,-0.925,1.049,0.904,-3.633,-3.089
O4,1.293,-1.560,-0.919,2.060,-0.813,-7.075
C5,1.185,-0.307,-1.390,2.444,6.311,2.509
C6,-0.111,0.354,-1.340,-8.392,-3.882,-1.151
O7,-1.242,-0.435,-1.426,5.827,4.270,0.684
N8,-0.226,1.761,-1.470,-0.195,-0.756,1.796
C9,-0.826,2.419,-0.521,1.025,-4.226,0.048
C10,-1.409,1.788,0.847,-1.339,-5.463,-9.209
C11,-1.352,2.651,1.779,-1.180,14.314,15.708
N12,-1.454,3.561,2.767,1.075,-7.717,-8.472
H13,1.912,-3.813,0.470,-1.336,1.665,-0.518
H14,0.748,-3.389,1.646,-0.472,0.778,-0.796
H15,0.222,-3.794,-0.024,-0.007,0.244,0.144
H16,1.603,-0.032,-2.350,0.345,-1.244,-0.416
H17,1.804,0.547,-0.671,-1.028,-2.564,-1.493
H18,-0.787,3.431,-0.638,-0.496,2.744,-0.061
H19,-0.835,0.912,1.089,0.257,-0.812,-0.123
H20,-2.489,1.454,0.557,1.687,0.443,0.660